# Bonds broken and formed (computed, isolated molecules, 298.15 K, bond dissociation enthalpies in kJ/mol, ±2 kJ/mol)

COC(=O)CC(=O)c1cccc(Cl)c1 + O → Oc1cccc(Cl)c1 + COC(=O)CC=O: ΔH 66 kJ/mol
  broken: C-C in COC(=O)CC(=O)c1cccc(Cl)c1 412, O-H in O 496
  formed: C-O in Oc1cccc(Cl)c1 466, C-H in COC(=O)CC=O 376

CSCC(N)CC(N)=O + C → CN + CSCC(N)CC=O: ΔH 130 kJ/mol
  broken: N-C in CSCC(N)CC(N)=O 419, C-H in C 438
  formed: N-C in CN 352, C-H in CSCC(N)CC=O 375

OCCc1ccc(Br)o1 + N → Nc1ccc(CCO)o1 + Br: ΔH -19 kJ/mol
  broken: C-Br in OCCc1ccc(Br)o1 360, N-H in N 449
  formed: C-N in Nc1ccc(CCO)o1 463, Br-H in Br 365